## Calculated conformers (gas phase, atoms numbered as in the SMILES, hydrogens last, from a machine-learned potential, ±0.1 kcal/mol)

### N[C@H]1S[C@@H]2CC[C@H]2[C@@H]1CO

conformer	shape	relative energy (kcal/mol)
1	H11-N1-C2-S3 63°; C7-C8-C9-O10 179°; C8-C9-O10-H23 34°; hydrogen bond O10-H···N1 2.08 Å	0.00
2	H11-N1-C2-S3 -54°; C7-C8-C9-O10 68°; C8-C9-O10-H23 -59°	2.31
3	H11-N1-C2-S3 -178°; C7-C8-C9-O10 -175°; C8-C9-O10-H23 180°	4.46
4	H11-N1-C2-S3 50°; C7-C8-C9-O10 -176°; C8-C9-O10-H23 -71°	4.86
5	H11-N1-C2-S3 173°; C7-C8-C9-O10 69°; C8-C9-O10-H23 -56°	5.42

### N[C@H]1S[C@@H]2CC[C@@H]2[C@H]1CO

conformer	shape	relative energy (kcal/mol)
1	H11-N1-C2-S3 69°; C7-C8-C9-O10 56°; C8-C9-O10-H23 57°; hydrogen bond O10-H···N1 2.02 Å	0.00
2	H11-N1-C2-S3 -37°; C7-C8-C9-O10 -163°; C8-C9-O10-H23 -48°; hydrogen bond O10-H···N1 2.05 Å	0.98
3	H11-N1-C2-S3 71°; C7-C8-C9-O10 -61°; C8-C9-O10-H23 -176°	2.87
4	H11-N1-C2-S3 -55°; C7-C8-C9-O10 -66°; C8-C9-O10-H23 177°	3.08
5	H11-N1-C2-S3 161°; C7-C8-C9-O10 176°; C8-C9-O10-H23 175°	3.25

### N[C@H]1S[C@@H]2SCC[C@H]2S1

conformer	shape	relative energy (kcal/mol)
1	H10-N1-C2-S3 -59°	0.00
2	H10-N1-C2-S3 171°	1.10
3	H10-N1-C2-S3 72°	2.11

18
N[C@H]1S[C@@H]2SCC[C@H]2S1 conformer 1, 0.00 kcal/mol
N -1.5375 -2.5237 1.4605
C -0.6831 -2.1683 0.3660
S -1.4264 -1.1910 -1.0326
C -0.7188 0.3591 -0.4622
S -0.6795 1.7378 -1.6334
C 0.9493 2.3201 -0.9941
C 1.3387 1.4126 0.1822
C 0.7375 0.0669 -0.1754
S 0.7342 -1.2358 1.0674
H -1.9266 -1.6990 1.8976
H -2.2963 -3.1154 1.1491
H -0.3240 -3.0836 -0.0982
H -1.2211 0.6720 0.4540
H 1.6721 2.2425 -1.8030
H 0.8626 3.3618 -0.6977
H 2.4204 1.3746 0.2995
H 0.9017 1.7764 1.1125
H 1.1968 -0.3070 -1.0923

18
N[C@H]1S[C@@H]2SCC[C@H]2S1 conformer 2, 1.10 kcal/mol
N 2.6113 -0.0373 2.1631
C 1.9309 -0.6524 1.0625
S 0.3393 -1.4065 1.5950
C -0.6926 -0.2655 0.6627
S -2.3810 -0.8040 0.2935
C -2.3686 0.0705 -1.3306
C -1.0124 0.7797 -1.4699
C -0.0509 -0.1017 -0.6965
S 1.6117 0.4998 -0.3621
H 3.5480 0.2408 1.9002
H 2.1102 0.7786 2.4889
H 2.5526 -1.4656 0.6974
H -0.7218 0.6960 1.1743
H -3.2006 0.7682 -1.3653
H -2.5014 -0.6756 -2.1105
H -0.7369 0.8881 -2.5176
H -1.0467 1.7705 -1.0161
H 0.0091 -1.0837 -1.1691

18
N[C@H]1S[C@@H]2SCC[C@H]2S1 conformer 3, 2.11 kcal/mol
N 1.7251 2.2317 0.7331
C 0.9609 1.3288 1.5771
S -0.8209 1.5710 1.3035
C -0.7065 0.5529 -0.1755
S -2.2283 0.1145 -1.0445
C -1.5760 -1.5570 -1.4751
C -0.1288 -1.6334 -0.9651
C -0.1438 -0.7736 0.2840
S 1.4069 -0.4008 1.1423
H 1.6455 3.1813 1.0763
H 2.7023 1.9681 0.7336
H 1.1299 1.4497 2.6483
H -0.0078 1.0450 -0.8522
H -2.2016 -2.2982 -0.9831
H -1.6427 -1.6967 -2.5504
H 0.1571 -2.6656 -0.7679
H 0.5641 -1.2136 -1.6944
H -0.8355 -1.2042 1.0100

### N[C@H]1SC[C@](F)(N(O)C/C=N/O)c2[nH]cnc21

conformer	shape	relative energy (kcal/mol)
1	H18-N1-C2-S3 177°; C4-C5-N7-O8 -180°; C5-N7-O8-H23 157°; C5-N7-C9-C10 -175°; N7-C9-C10-N11 -9°; hydrogen bond O8-H···N11 2.05 Å; hydrogen bond N14-H···O8 2.11 Å	0.00
2	H18-N1-C2-S3 175°; C4-C5-N7-O8 172°; C5-N7-O8-H23 -55°; C5-N7-C9-C10 -177°; N7-C9-C10-N11 125°; hydrogen bond N14-H···O8 2.13 Å	0.57
3	H18-N1-C2-S3 -146°; C4-C5-N7-O8 174°; C5-N7-O8-H23 -93°; C5-N7-C9-C10 175°; N7-C9-C10-N11 129°; hydrogen bond N14-H···O8 2.22 Å	1.12
4	H18-N1-C2-S3 -175°; C4-C5-N7-O8 54°; C5-N7-O8-H23 -118°; C5-N7-C9-C10 168°; N7-C9-C10-N11 128°	1.55
5	H18-N1-C2-S3 176°; C4-C5-N7-O8 176°; C5-N7-O8-H23 129°; C5-N7-C9-C10 55°; N7-C9-C10-N11 -127°	1.64

### N[C@H]1SC[C@](F)(N(O)C/C=N\O)c2[nH]cnc21

conformer	shape	relative energy (kcal/mol)
1	H18-N1-C2-S3 -172°; C4-C5-N7-O8 56°; C5-N7-O8-H23 -116°; C5-N7-C9-C10 -66°; N7-C9-C10-N11 128°; hydrogen bond N14-H···O12 2.01 Å	0.00
2	H18-N1-C2-S3 69°; C4-C5-N7-O8 51°; C5-N7-O8-H23 88°; C5-N7-C9-C10 -167°; N7-C9-C10-N11 178°	1.17
3	H18-N1-C2-S3 -172°; C4-C5-N7-O8 58°; C5-N7-O8-H23 -118°; C5-N7-C9-C10 92°; N7-C9-C10-N11 -143°	1.83
4	H18-N1-C2-S3 -61°; C4-C5-N7-O8 54°; C5-N7-O8-H23 -111°; C5-N7-C9-C10 171°; N7-C9-C10-N11 -176°	3.66

### N[C@H]1SC[C@H](NC(=O)c2cc(NO)nnn2)[C@H]2CCC[C@H]21

conformer	shape	relative energy (kcal/mol)
1	H22-N1-C2-S3 156°; C4-C5-N6-C7 84°; C5-N6-C7-O8 1°; N6-C7-C9-C10 -177°; C10-C11-N12-O13 29°	0.00
2	H22-N1-C2-S3 162°; C4-C5-N6-C7 136°; C5-N6-C7-O8 -3°; N6-C7-C9-C10 179°; C10-C11-N12-O13 -28°	0.61
3	H22-N1-C2-S3 59°; C4-C5-N6-C7 95°; C5-N6-C7-O8 0°; N6-C7-C9-C10 -178°; C10-C11-N12-O13 -28°	0.86
4	H22-N1-C2-S3 -55°; C4-C5-N6-C7 71°; C5-N6-C7-O8 5°; N6-C7-C9-C10 -178°; C10-C11-N12-O13 28°	1.63
5	H22-N1-C2-S3 168°; C4-C5-N6-C7 130°; C5-N6-C7-O8 1°; N6-C7-C9-C10 -179°; C10-C11-N12-O13 -21°; N1 on C2 equatorial; N6 on C5 equatorial; C18 on C17 equatorial; C20 on C21 axial	1.74